## Conformers, calculated (isolated molecules, atoms numbered as in the SMILES, hydrogens last, ±0.4 kJ/mol)

### CC(=O)/C=N\OC(=O)Cc1ccncc1

conformer	shape	ΔE (kJ/mol)
1	C1-C2-C4-N5 35°; C4-N5-O6-C7 -166°; N5-O6-C7-O8 10°; O6-C7-C9-C10 -45°; C7-C9-C10-C11 -66°	0.0
2	C1-C2-C4-N5 -16°; C4-N5-O6-C7 175°; N5-O6-C7-O8 178°; O6-C7-C9-C10 -76°; C7-C9-C10-C11 -58°	0.1
3	C1-C2-C4-N5 -17°; C4-N5-O6-C7 175°; N5-O6-C7-O8 177°; O6-C7-C9-C10 -75°; C7-C9-C10-C11 -55°	0.1
4	C1-C2-C4-N5 -72°; C4-N5-O6-C7 166°; N5-O6-C7-O8 -5°; O6-C7-C9-C10 46°; C7-C9-C10-C11 78°	0.6
5	C1-C2-C4-N5 -70°; C4-N5-O6-C7 169°; N5-O6-C7-O8 -3°; O6-C7-C9-C10 42°; C7-C9-C10-C11 -103°	0.7

### O=C(S)C(=O)c1ccco1

conformer	shape	ΔE (kJ/mol)
1	O1-C2-S3-H11 -180°; O1-C2-C4-O5 -180°; C2-C4-C6-C7 0°	0.0
2	O1-C2-S3-H11 0°; O1-C2-C4-O5 179°; C2-C4-C6-C7 0°	2.1
3	O1-C2-S3-H11 174°; O1-C2-C4-O5 -159°; C2-C4-C6-C7 -171°	12.1
4	O1-C2-S3-H11 -179°; O1-C2-C4-O5 178°; C2-C4-C6-C7 -180°	12.4
5	O1-C2-S3-H11 3°; O1-C2-C4-O5 168°; C2-C4-C6-C7 176°	13.0